## Fish of single atoms of S and Zn, Zn12S3, calculated

Start (Å):
Zn (5.74, -0.01, -0.06); Zn (3.91, 0.86, -0.03); S (2.19, 1.87, 0.02); Zn (0.44, 2.74, 0.03); Zn (-1.40, 1.73, -0.11); S (-2.87, 0.53, -0.00); Zn (-4.42, -0.95, 0.13); Zn (-5.80, -1.99, -0.05); S (-5.77, -0.02, -0.04); Zn (-5.75, 1.96, -0.09); Zn (-4.34, 0.85, 0.04); Zn (-1.25, -1.60, -0.02); Zn (0.31, -2.81, 0.11); Zn (2.10, -1.74, -0.04); Zn (3.90, -0.93, 0.05)

Relaxed: Zn11S3 and Zn
Energy released: 1014 kcal/mol, ±2%

Heated to 2200 K, 1.5 ps at each temperature: Zn7S3 and 5 Zn

---

## Table of single atoms of C and F, C11F10

Start (Å):
C -1.53 -1.92 -0.05
F -0.20 -1.94 0.06
C 1.29 -1.88 -0.03
F 2.71 -1.87 0.04
C 2.95 -0.77 -0.00
F 2.89 0.50 0.04
C 2.93 2.00 -0.08
F 1.49 1.99 0.05
C 0.13 1.91 -0.03
F -1.23 1.93 -0.11
C -2.68 1.91 0.01
F -2.93 0.83 -0.01
C -3.00 -0.59 0.04
F -2.87 -2.01 -1.46
C -2.94 -1.89 -2.89
F -2.92 1.96 -1.40
C -2.88 1.92 -2.92
F 2.88 -2.00 -1.46
C 2.82 -2.02 -3.03
F 3.01 1.90 -1.39
C 2.90 1.97 -2.90

Relaxed: C4F2, C3F2, CF3, C2F and CF2
Energy released: 66.3 eV, ±2%

Relaxed positions (Å):
C (-2.01, -2.17, 0.57); F (-1.71, -1.52, 1.62); C (1.18, -0.45, 0.11); F (2.63, -2.36, 0.72); C (1.93, -1.35, 0.41); F (2.86, 1.78, 1.94); C (3.37, 2.48, 0.95); F (2.65, 3.53, 0.67); C (0.56, 0.83, -0.04); F (-0.69, 0.61, -0.45); C (-3.08, 2.12, -0.39); F (-3.48, 0.90, -0.64); C (-2.29, -2.34, -0.66); F (-2.57, -1.60, -3.95); C (-1.38, -1.22, -3.75); F (-2.68, 2.58, -1.53); C (-0.24, -0.90, -3.55); F (2.07, -1.24, -2.98); C (1.06, -0.41, -3.24); F (3.57, 1.73, -0.11); C (1.06, 0.92, -3.20)

Heated to 2200 K, 1.5 ps at each temperature: C6F6, C4F2 and CF2

---

## Table of single atoms of C and H, C11H10

Start (Å):
C -1.26 -1.52 -0.03
H -0.23 -1.64 0.09
C 1.06 -1.50 -0.01
H 2.24 -1.60 0.07
C 2.53 -0.74 -0.06
H 2.46 0.45 -0.01
C 2.42 1.58 0.01
H 1.20 1.74 -0.02
C 0.12 1.60 -0.10
H -1.11 1.68 0.01
C -2.26 1.60 0.04
H -2.49 0.63 -0.08
C -2.49 -0.50 0.05
H -2.46 -1.54 -1.30
C -2.43 -1.62 -2.37
H -2.38 1.67 -1.16
C -2.32 1.58 -2.48
H 2.39 -1.65 -1.24
C 2.38 -1.68 -2.43
H 2.47 1.63 -1.09
C 2.37 1.69 -2.36

Relaxed: C6H5, C3H3 and C2H2
Energy released: 1241 kcal/mol, ±2%

Relaxed positions (Å):
C -1.68 -1.49 0.59
H -0.65 -1.61 0.84
C 1.71 -2.67 0.66
H 1.51 -3.54 1.22
C 1.98 -1.65 0.03
H 4.20 1.37 0.85
C 3.57 1.80 0.07
H 2.80 2.38 0.57
C 2.12 -0.46 -0.65
H -2.14 1.18 -0.60
C -2.67 1.72 -1.37
H -3.85 -1.25 -0.02
C -2.84 -1.37 0.28
H -4.48 -0.13 -3.95
C -3.98 0.41 -3.19
H -2.63 2.80 -1.39
C -3.36 1.03 -2.34
H 2.81 0.05 -2.92
C 2.69 0.12 -1.85
H 4.17 2.45 -0.56
C 2.94 0.72 -0.71